Computed geometry (gas phase, Å, at the energy minimum)

C=C(C1CC1)[C@H]1CO1, C7H10O

18
C7H10O
C 0.4458 0.4096 -1.6536
C -0.0778 0.0910 -0.4691
C 0.5945 0.3003 0.8383
C 1.4230 -0.8205 1.4215
C 2.0816 0.4423 0.9413
C -1.4224 -0.5352 -0.3675
C -2.6443 0.2312 -0.6405
O -2.1515 -0.7307 -1.5736
H -0.0941 0.1897 -2.5628
H 1.4091 0.8921 -1.7279
H 0.0122 0.8598 1.5605
H 1.5444 -1.7021 0.8097
H 1.3664 -0.9978 2.4845
H 2.6567 0.3845 0.0304
H 2.4689 1.1242 1.6823
H -1.4993 -1.3597 0.3349
H -2.5418 1.2614 -0.9568
H -3.5713 -0.0400 -0.1517

Rotational constants (GHz): 4.845, 1.253, 1.126

C=C(CCO)C1CC1, C7H12O

20
C7H12O
C 0.4382 -0.4870 1.8186
C 0.5463 -0.4341 0.4869
C 1.6310 0.3764 -0.1718
C 1.0819 1.6823 -0.7384
O 0.5323 2.5064 0.2738
C -0.4096 -1.0961 -0.4385
C -1.7379 -1.6227 0.0121
C -1.6850 -0.3887 -0.8415
H -0.3375 -1.0589 2.3071
H 1.1496 0.0286 2.4494
H 2.4141 0.6076 0.5502
H 2.0787 -0.1959 -0.9880
H 0.3361 1.4698 -1.5096
H 1.8859 2.2568 -1.1941
H 0.0025 1.9422 0.8451
H 0.0676 -1.6489 -1.2384
H -2.0107 -1.4975 1.0481
H -2.0888 -2.5370 -0.4405
H -1.8932 0.5555 -0.3598
H -2.0015 -0.4587 -1.8708

Rotational constants (GHz): 3.127, 1.444, 1.261

C=C(CF)C1CC1, C6H9F

16
C6H9F
C 1.1816 -1.1235 0.8658
C 0.7629 -0.2444 -0.0426
C 1.3416 -0.1873 -1.4225
F 2.3684 -1.0953 -1.5957
C -0.3111 0.7564 0.1828
C -1.7283 0.4234 -0.2226
C -1.3635 0.5560 1.2290
H 1.9568 -1.8363 0.6302
H 0.7600 -1.1351 1.8599
H 1.7402 0.8089 -1.6262
H 0.5719 -0.4078 -2.1647
H -0.0150 1.7828 0.0026
H -2.3256 1.1994 -0.6759
H -1.9046 -0.5747 -0.5949
H -1.7101 1.4275 1.7618
H -1.3253 -0.3501 1.8131

Rotational constants (GHz): 5.958, 1.567, 1.345

C=C(COC)C1CC1, C7H12O

20
C7H12O
C -0.0794 -1.6612 0.7691
C 0.1871 -0.5348 0.1050
C 1.5519 0.1003 0.1725
O 1.5079 1.4508 0.5962
C 1.0987 1.5739 1.9410
C -0.7830 0.1781 -0.7616
C -2.0455 -0.4622 -1.2483
C -0.9118 -0.2347 -2.2094
H 0.6817 -2.1418 1.3692
H -1.0499 -2.1347 0.7266
H 2.2030 -0.4820 0.8341
H 1.9957 0.1265 -0.8231
H 1.7533 0.9982 2.6031
H 1.1654 2.6270 2.1976
H 0.0716 1.2294 2.0855
H -0.8185 1.2459 -0.5918
H -2.9195 0.1636 -1.3388
H -2.2469 -1.4809 -0.9558
H -0.3487 -1.1028 -2.5189
H -1.0131 0.5412 -2.9524

Rotational constants (GHz): 3.533, 1.291, 1.162

C=C(Cc1ccccc1)C1CC1, C12H14

26
C12H14
C 2.3507 -1.3599 0.2729
C 1.3876 -0.5843 -0.2300
C 1.1524 0.8151 0.2820
C -0.2242 0.9806 0.8805
C -1.1825 1.7899 0.2760
C -2.4547 1.9212 0.8265
C -2.7820 1.2408 1.9925
C -1.8316 0.4273 2.6036
C -0.5650 0.2976 2.0492
C 0.4762 -1.0173 -1.3204
C 0.8171 -0.6533 -2.7452
C 0.8552 -2.0888 -2.2942
H 3.0062 -0.9973 1.0531
H 2.5056 -2.3693 -0.0805
H 1.2640 1.5212 -0.5442
H 1.9106 1.0575 1.0281
H -0.9310 2.3217 -0.6327
H -3.1864 2.5544 0.3445
H -3.7682 1.3420 2.4229
H -2.0792 -0.1055 3.5111
H 0.1692 -0.3444 2.5193
H -0.5761 -0.9469 -1.0747
H 0.0164 -0.3405 -3.3977
H 1.7669 -0.1662 -2.9106
H 1.8270 -2.5461 -2.1914
H 0.0757 -2.7495 -2.6407

Rotational constants (GHz): 1.815, 0.560, 0.502